# Calculated reaction enthalpies from bond strengths (isolated molecules, 298.15 K, bond dissociation enthalpies in kJ/mol, machine-learned potential, ±2 kJ/mol)

CCC(=O)NC + ClCl -> CNC(=O)CCl + CCl
Broken: C-C in CCC(=O)NC 361, Cl-Cl in ClCl 242
Formed: C-Cl in CNC(=O)CCl 337, C-Cl in CCl 350
ΔH = 603 - 687 = -84 kJ/mol

CCC(=O)NCC(=O)O + C -> CC + CC(=O)NCC(=O)O
Broken: C-C in CCC(=O)NCC(=O)O 362, C-H in C 438
Formed: C-C in CC 377, C-H in CC(=O)NCC(=O)O 412
ΔH = 800 - 789 = 11 kJ/mol